Proton affinities (computed, isolated molecules, 298.15 K, ±2 kJ/mol)

CS(=O)(=O)C(CS)CCCN:

{"ion_formed": "CS(=O)(=O)C(CS)CCC[NH3+]", "atom": "N", "proton_affinity_kj_per_mol": 977.2}

CC(=O)Oc1ccc2c(S(C)(=O)=O)c[nH]c2c1:

{"ion_formed": "CC(=O)Oc1ccc2c(S(C)(=O)=[OH+])c[nH]c2c1", "atom": "O", "proton_affinity_kj_per_mol": 855.9}
{"ion_formed": "CC(=[OH+])Oc1ccc2c(S(C)(=O)=O)c[nH]c2c1", "atom": "O", "proton_affinity_kj_per_mol": 840.4}
{"ion_formed": "CC(=O)[OH+]c1ccc2c(S(C)(=O)=O)c[nH]c2c1", "atom": "O", "proton_affinity_kj_per_mol": 760.4}

C=Cc1nc(NC(C)=O)cs1:

{"ion_formed": "C=Cc1[nH+]c(NC(C)=O)cs1", "atom": "N", "proton_affinity_kj_per_mol": 938.9}
{"ion_formed": "C=Cc1nc(NC(C)=[OH+])cs1", "atom": "O", "proton_affinity_kj_per_mol": 924.5}

CC(=O)OC1CCC(N)C1:

{"ion_formed": "CC(=O)OC1CCC([NH3+])C1", "atom": "N", "proton_affinity_kj_per_mol": 969.6}
{"ion_formed": "CC(=[OH+])OC1CCC(N)C1", "atom": "O", "proton_affinity_kj_per_mol": 859.9}

COc1ccc2cccc(C=O)c2c1:

{"ion_formed": "COc1ccc2cccc(C=[OH+])c2c1", "atom": "O", "proton_affinity_kj_per_mol": 876.4}
{"ion_formed": "C[OH+]c1ccc2cccc(C=O)c2c1", "atom": "O", "proton_affinity_kj_per_mol": 788.1}